# Computed conformers (isolated molecules, atoms numbered as in the SMILES, hydrogens last, from a machine-learned potential, ±0.4 kJ/mol)

## FC(F)[C@@H]1N[C@@H]1CCl

conformer,shape,energy above the lowest (kJ/mol)
1,F1-C2-C4-N5 -96°; N5-C6-C7-Cl8 87°,0.00
2,F1-C2-C4-N5 -85°; N5-C6-C7-Cl8 -158°,1.60
3,F1-C2-C4-N5 30°; N5-C6-C7-Cl8 -149°,5.76
4,F1-C2-C4-N5 162°; N5-C6-C7-Cl8 92°,6.58
5,F1-C2-C4-N5 138°; N5-C6-C7-Cl8 78°,10.41

## FC(F)[C@@H]1N[C@H]1CCl

conformer,shape,energy above the lowest (kJ/mol)
1,F1-C2-C4-N5 36°; N5-C6-C7-Cl8 153°,0.00
2,F1-C2-C4-N5 152°; N5-C6-C7-Cl8 39°,0.56
3,F1-C2-C4-N5 36°; N5-C6-C7-Cl8 -86°,3.61
4,F1-C2-C4-N5 156°; N5-C6-C7-Cl8 159°,5.75
5,F1-C2-C4-N5 162°; N5-C6-C7-Cl8 -87°,6.16

## COC(=O)/C=C/[C@@]12CCOC[C@H]1N(C(C)C)CSC2

conformer,shape,energy above the lowest (kJ/mol)
1,C1-O2-C3-O4 0°; O2-C3-C5-C6 179°; C5-C6-C7-C8 97°; C12-N13-C14-C15 63°,0.00
2,C1-O2-C3-O4 0°; O2-C3-C5-C6 179°; C5-C6-C7-C8 95°; C12-N13-C14-C15 152°,0.73
3,C1-O2-C3-O4 0°; O2-C3-C5-C6 -4°; C5-C6-C7-C8 94°; C12-N13-C14-C15 63°,3.54
4,C1-O2-C3-O4 0°; O2-C3-C5-C6 -3°; C5-C6-C7-C8 83°; C12-N13-C14-C15 152°,4.25
5,C1-O2-C3-O4 1°; O2-C3-C5-C6 7°; C5-C6-C7-C8 -24°; C12-N13-C14-C15 -102°,22.01

## COC(=O)/C=C\[C@@]12CCOC[C@@H]1N(C(C)C)CSC2

conformer,shape,energy above the lowest (kJ/mol)
1,C1-O2-C3-O4 0°; O2-C3-C5-C6 -176°; C5-C6-C7-C8 -60°; C12-N13-C14-C15 160°; C6 on C7 equatorial; C19 on C7 axial; N13 on C12 equatorial; C6 on C7 axial; C8 on C7 equatorial; C11 on C12 axial; C14 on N13 equatorial,0.00
2,C1-O2-C3-O4 2°; O2-C3-C5-C6 41°; C5-C6-C7-C8 42°; C12-N13-C14-C15 48°; C6 on C7 equatorial; C19 on C7 axial; N13 on C12 equatorial; C6 on C7 axial; C8 on C7 equatorial; C11 on C12 axial; C14 on N13 equatorial,9.73
3,C1-O2-C3-O4 -1°; O2-C3-C5-C6 -172°; C5-C6-C7-C8 57°; C12-N13-C14-C15 74°,13.50
4,C1-O2-C3-O4 0°; O2-C3-C5-C6 -179°; C5-C6-C7-C8 59°; C12-N13-C14-C15 152°,17.95
5,C1-O2-C3-O4 0°; O2-C3-C5-C6 -166°; C5-C6-C7-C8 50°; C12-N13-C14-C15 -162°,22.13

## C=CCC(=O)OCCC

conformer,shape,energy above the lowest (kJ/mol)
1,C1-C2-C3-C4 -129°; C2-C3-C4-O5 -13°; C3-C4-O6-C7 179°; C4-O6-C7-C8 -177°; O6-C7-C8-C9 65°,0.00
2,C1-C2-C3-C4 128°; C2-C3-C4-O5 13°; C3-C4-O6-C7 -179°; C4-O6-C7-C8 -179°; O6-C7-C8-C9 62°,0.03
3,C1-C2-C3-C4 128°; C2-C3-C4-O5 15°; C3-C4-O6-C7 -178°; C4-O6-C7-C8 82°; O6-C7-C8-C9 178°,0.28
4,C1-C2-C3-C4 129°; C2-C3-C4-O5 25°; C3-C4-O6-C7 -179°; C4-O6-C7-C8 -84°; O6-C7-C8-C9 -59°,0.50
5,C1-C2-C3-C4 -129°; C2-C3-C4-O5 -14°; C3-C4-O6-C7 178°; C4-O6-C7-C8 -179°; O6-C7-C8-C9 -178°,0.51

## C[P@@H]CC(C)=O

conformer,shape,energy above the lowest (kJ/mol)
1,C1-P2-C3-C4 56°; P2-C3-C4-C5 91°,0.00
2,C1-P2-C3-C4 -76°; P2-C3-C4-C5 -85°,4.17
3,C1-P2-C3-C4 169°; P2-C3-C4-C5 83°,6.97
4,C1-P2-C3-C4 53°; P2-C3-C4-C5 -154°,8.38
5,C1-P2-C3-C4 169°; P2-C3-C4-C5 156°,11.43